Effects of one substituent (calculated, isolated molecules, 298.15 K, ±0.03 eV)

Bond dissociation enthalpy

{"substituent": "H", "molecule": "CNS(=O)(=O)c1cccc(-c2ccccc2)c1", "product": "CNS(=O)(=O)c1cc[c]c(-c2ccccc2)c1 + [H]", "bond_dissociation_enthalpy_ev": 4.895}
{"substituent": "methyl", "molecule": "CCNS(=O)(=O)c1cccc(-c2ccccc2)c1", "product": "CCNS(=O)(=O)c1cc[c]c(-c2ccccc2)c1 + [H]", "bond_dissociation_enthalpy_ev": 4.895}
{"substituent": "amino", "molecule": "NCNS(=O)(=O)c1cccc(-c2ccccc2)c1", "product": "NCNS(=O)(=O)c1cc[c]c(-c2ccccc2)c1 + [H]", "bond_dissociation_enthalpy_ev": 4.897}
{"substituent": "hydroxy", "molecule": "O=S(=O)(NCO)c1cccc(-c2ccccc2)c1", "product": "O=S(=O)(NCO)c1cc[c]c(-c2ccccc2)c1 + [H]", "bond_dissociation_enthalpy_ev": 4.897}
{"substituent": "mercapto", "molecule": "O=S(=O)(NCS)c1cccc(-c2ccccc2)c1", "product": "O=S(=O)(NCS)c1cc[c]c(-c2ccccc2)c1 + [H]", "bond_dissociation_enthalpy_ev": 4.898}
{"substituent": "bromo", "molecule": "O=S(=O)(NCBr)c1cccc(-c2ccccc2)c1", "product": "O=S(=O)(NCBr)c1cc[c]c(-c2ccccc2)c1 + [H]", "bond_dissociation_enthalpy_ev": 4.898}
{"substituent": "fluoro", "molecule": "O=S(=O)(NCF)c1cccc(-c2ccccc2)c1", "product": "O=S(=O)(NCF)c1cc[c]c(-c2ccccc2)c1 + [H]", "bond_dissociation_enthalpy_ev": 4.899}
{"substituent": "chloro", "molecule": "O=S(=O)(NCCl)c1cccc(-c2ccccc2)c1", "product": "O=S(=O)(NCCl)c1cc[c]c(-c2ccccc2)c1 + [H]", "bond_dissociation_enthalpy_ev": 4.901}

Deprotonation enthalpy

{"substituent": "nitro", "molecule": "O=C1CC([N+](=O)[O-])CCN1c1ccccc1", "product": "O=C1C[C-]([N+](=O)[O-])CCN1c1ccccc1", "deprotonation_enthalpy_ev": 15.008}
{"substituent": "formyl", "molecule": "O=CC1CCN(c2ccccc2)C(=O)C1", "product": "O=C[C-]1CCN(c2ccccc2)C(=O)C1", "deprotonation_enthalpy_ev": 15.264}
{"substituent": "acetyl", "molecule": "CC(=O)C1CCN(c2ccccc2)C(=O)C1", "product": "CC(=O)[C-]1CCN(c2ccccc2)C(=O)C1", "deprotonation_enthalpy_ev": 15.463}
{"substituent": "carboxy", "molecule": "O=C(O)C1CCN(c2ccccc2)C(=O)C1", "product": "O=C(O)[C-]1CCN(c2ccccc2)C(=O)C1", "deprotonation_enthalpy_ev": 15.494}
{"substituent": "methylsulfonyl", "molecule": "CS(=O)(=O)C1CCN(c2ccccc2)C(=O)C1", "product": "CS(=O)(=O)[C-]1CCN(c2ccccc2)C(=O)C1", "deprotonation_enthalpy_ev": 15.528}
{"substituent": "methoxycarbonyl", "molecule": "COC(=O)C1CCN(c2ccccc2)C(=O)C1", "product": "COC(=O)[C-]1CCN(c2ccccc2)C(=O)C1", "deprotonation_enthalpy_ev": 15.619}
{"substituent": "cyano", "molecule": "N#CC1CCN(c2ccccc2)C(=O)C1", "product": "N#C[C-]1CCN(c2ccccc2)C(=O)C1", "deprotonation_enthalpy_ev": 15.707}
{"substituent": "carbamoyl", "molecule": "NC(=O)C1CCN(c2ccccc2)C(=O)C1", "product": "NC(=O)[C-]1CCN(c2ccccc2)C(=O)C1", "deprotonation_enthalpy_ev": 15.787}